## Electron affinities of radicals, calculated (gas phase, 298.15 K, machine-learned potential, ±3 kJ/mol)

radical,anion,electron affinity (kJ/mol)
O=C([CH]c1cccs1)ON=Cc1ccco1,O=C([CH-]c1cccs1)ON=Cc1ccco1,208.6